Bond dissociation enthalpies (calculated, gas phase, 298.15 K, ±0.5 kcal/mol)

CC(=O)NC1CC(=O)N(F)C1

bond	radicals formed	bond dissociation enthalpy (kcal/mol)
C-C	[CH3] (methyl radical) + O=[C]NC1CC(=O)N(F)C1	89.5
C-N	C[C]=O (acetyl radical) + [NH]C1CC(=O)N(F)C1	96.9
C-N	CC([NH])=O + O=C1C[CH]CN1F	94.7
F-N	CC(=O)NC1C[N]C(=O)C1 + [F] (fluorine atom)	69.9
C-H	[CH2]C(=O)NC1CC(=O)N(F)C1 + [H] (hydrogen atom)	99.2
N-H	CC(=O)[N]C1CC(=O)N(F)C1 + [H] (hydrogen atom)	107.9
C-H	CC(=O)N[C]1CC(=O)N(F)C1 + [H] (hydrogen atom)	94.2
C-H	CC(=O)NC1[CH]C(=O)N(F)C1 + [H] (hydrogen atom)	96.0
C-H	CC(=O)NC1[CH]N(F)C(=O)C1 + [H] (hydrogen atom)	96.0

CC(=O)NC1CC(=O)N(N(C)C)C1

bond	radicals formed	bond dissociation enthalpy (kcal/mol)
C-C	[CH3] (methyl radical) + CN(C)N1CC(N[C]=O)CC1=O	88.9
C-N	C[C]=O (acetyl radical) + CN(C)N1CC([NH])CC1=O	96.7
C-N	CC([NH])=O + CN(C)N1C[CH]CC1=O	94.5
N-N	CC(=O)NC1C[N]C(=O)C1 + C[N]C	70.2
C-N	C[N]N1CC(NC(C)=O)CC1=O + [CH3] (methyl radical)	67.6
C-H	[CH2]C(=O)NC1CC(=O)N(N(C)C)C1 + [H] (hydrogen atom)	99.7
N-H	CC(=O)[N]C1CC(=O)N(N(C)C)C1 + [H] (hydrogen atom)	107.6
C-H	CC(=O)N[C]1CC(=O)N(N(C)C)C1 + [H] (hydrogen atom)	93.4
C-H	CC(=O)NC1[CH]C(=O)N(N(C)C)C1 + [H] (hydrogen atom)	96.6
C-H	[CH2]N(C)N1CC(NC(C)=O)CC1=O + [H] (hydrogen atom)	95.8
C-H	CC(=O)NC1[CH]N(N(C)C)C(=O)C1 + [H] (hydrogen atom)	93.3